**Calculated bond lengths and angles (isolated molecules, atoms numbered as in the SMILES, hydrogens last)**

CS(=O)(=O)[C@]12CCCCO[C@H]1CCC2:

| bond | length (Å) |
| --- | --- |
| C1-S2 | 1.770 |
| S2=O3 | 1.438 |
| S2=O4 | 1.438 |
| S2-C5 | 1.801 |
| C5-C6 | 1.537 |
| C6-C7 | 1.531 |
| C7-C8 | 1.522 |
| C8-C9 | 1.513 |
| C9-O10 | 1.423 |
| O10-C11 | 1.410 |
| C11-C12 | 1.523 |
| C12-C13 | 1.523 |
| C13-C14 | 1.528 |
| C11-C5 | 1.575 |
| C14-C5 | 1.552 |

| angle | value (degrees) |
| --- | --- |
| C1-S2-O3 | 107.5 |
| C1-S2-O4 | 107.6 |
| C1-S2-C5 | 105.3 |
| O3-S2-O4 | 118.5 |
| O3-S2-C5 | 107.5 |
| O4-S2-C5 | 109.7 |
| S2-C5-C6 | 112.2 |
| S2-C5-C11 | 105.5 |
| S2-C5-C14 | 109.2 |
| C6-C5-C11 | 114.9 |
| C6-C5-C14 | 109.5 |
| C11-C5-C14 | 105.1 |
| C5-C6-C7 | 119.8 |
| C6-C7-C8 | 113.5 |

CS(=O)(=O)[C@]12CCN[C@]1(SC[C@@H]1NCCCN[C@@H]1[N+](=O)[O-])OCC2:

| bond | length (Å) |
| --- | --- |
| C1-S2 | 1.768 |
| S2=O3 | 1.440 |
| S2=O4 | 1.437 |
| S2-C5 | 1.881 |
| C5-C6 | 1.524 |
| C6-C7 | 1.564 |
| C7-N8 | 1.496 |
| N8-C9 | 1.417 |
| C9-S10 | 1.924 |
| S10-C11 | 1.807 |
| C11-C12 | 1.530 |
| C12-N13 | 1.452 |
| N13-C14 | 1.461 |
| C14-C15 | 1.534 |
| C15-C16 | 1.523 |
| C16-N17 | 1.468 |
| N17-C18 | 1.426 |
| C18-N19 | 1.542 |
| N19=O20 | 1.225 |
| N19-O21 | 1.220 |
| C9-O22 | 1.387 |
| O22-C23 | 1.459 |
| C23-C24 | 1.556 |
| C9-C5 | 1.517 |
| C18-C12 | 1.532 |
| C24-C5 | 1.519 |

| angle | value (degrees) |
| --- | --- |
| C1-S2-O3 | 107.0 |
| C1-S2-O4 | 106.6 |
| C1-S2-C5 | 111.5 |
| O3-S2-O4 | 118.6 |
| O3-S2-C5 | 105.6 |
| O4-S2-C5 | 107.5 |
| S2-C5-C6 | 105.5 |
| S2-C5-C9 | 111.7 |
| S2-C5-C24 | 107.7 |
| C6-C5-C9 | 100.0 |
| C6-C5-C24 | 130.5 |
| C9-C5-C24 | 100.6 |
| C5-C6-C7 | 101.4 |
| C6-C7-N8 | 106.5 |

CS(=O)(=O)[C@]12CCN[C@@]1(SC[C@H]1NCCCN[C@H]1[N+](=O)[O-])OCC2:

| bond | length (Å) |
| --- | --- |
| C1-S2 | 1.773 |
| S2=O3 | 1.434 |
| S2=O4 | 1.433 |
| S2-C5 | 1.805 |
| C5-C6 | 1.534 |
| C6-C7 | 1.522 |
| C7-N8 | 1.457 |
| N8-C9 | 1.427 |
| C9-S10 | 1.830 |
| S10-C11 | 1.812 |
| C11-C12 | 1.523 |
| C12-N13 | 1.456 |
| N13-C14 | 1.462 |
| C14-C15 | 1.527 |
| C15-C16 | 1.527 |
| C16-N17 | 1.462 |
| N17-C18 | 1.418 |
| C18-N19 | 1.524 |
| N19=O20 | 1.226 |
| N19-O21 | 1.214 |
| C9-O22 | 1.423 |
| O22-C23 | 1.424 |
| C23-C24 | 1.514 |
| C9-C5 | 1.586 |
| C18-C12 | 1.549 |
| C24-C5 | 1.538 |

| angle | value (degrees) |
| --- | --- |
| C1-S2-O3 | 107.6 |
| C1-S2-O4 | 106.1 |
| C1-S2-C5 | 102.4 |
| O3-S2-O4 | 120.6 |
| O3-S2-C5 | 108.5 |
| O4-S2-C5 | 110.1 |
| S2-C5-C6 | 111.4 |
| S2-C5-C9 | 115.8 |
| S2-C5-C24 | 108.7 |
| C6-C5-C9 | 103.9 |
| C6-C5-C24 | 114.0 |
| C9-C5-C24 | 102.9 |
| C5-C6-C7 | 102.5 |
| C6-C7-N8 | 101.1 |